## Enthalpies of isomers of C8H15BO3 (calculated, isolated molecules, 298.15 K, ±0.2 kcal/mol)

{"isomer": "C=C[C@@H](CO)C[C@@H](C=C)B(O)O", "relative_enthalpy_kcal_per_mol": 0.0}
{"isomer": "C=C[C@@H](CO)C[C@H](C=C)B(O)O", "relative_enthalpy_kcal_per_mol": 1.0}